**Conformers (computed, isolated molecules, atoms numbered as in the SMILES, hydrogens last, from a machine-learned potential, ±0.4 kJ/mol)**

C=C[C@H](CC)OC/C=C\S(C)(=O)=O:

| conformer | shape | relative energy (kJ/mol) |
| --- | --- | --- |
| 1 | C1-C2-C3-C4 -120°; C2-C3-C4-C5 63°; C2-C3-O6-C7 -66°; C3-O6-C7-C8 -163°; O6-C7-C8-C9 60° | 0.00 |
| 2 | C1-C2-C3-C4 -122°; C2-C3-C4-C5 178°; C2-C3-O6-C7 -73°; C3-O6-C7-C8 174°; O6-C7-C8-C9 108° | 1.11 |
| 3 | C1-C2-C3-C4 -106°; C2-C3-C4-C5 -60°; C2-C3-O6-C7 -64°; C3-O6-C7-C8 -72°; O6-C7-C8-C9 151° | 2.39 |
| 4 | C1-C2-C3-C4 -122°; C2-C3-C4-C5 64°; C2-C3-O6-C7 -71°; C3-O6-C7-C8 175°; O6-C7-C8-C9 107° | 2.68 |
| 5 | C1-C2-C3-C4 -119°; C2-C3-C4-C5 177°; C2-C3-O6-C7 -66°; C3-O6-C7-C8 -172°; O6-C7-C8-C9 -95° | 3.13 |

C=C[C@H](CC)OC/C=C/SC:

| conformer | shape | relative energy (kJ/mol) |
| --- | --- | --- |
| 1 | C1-C2-C3-C4 -119°; C2-C3-C4-C5 177°; C2-C3-O6-C7 -71°; C3-O6-C7-C8 -175°; O6-C7-C8-C9 -128° | 0.00 |
| 2 | C1-C2-C3-C4 -118°; C2-C3-C4-C5 65°; C2-C3-O6-C7 -69°; C3-O6-C7-C8 -173°; O6-C7-C8-C9 -127° | 0.76 |
| 3 | C1-C2-C3-C4 -112°; C2-C3-C4-C5 -60°; C2-C3-O6-C7 -65°; C3-O6-C7-C8 -65°; O6-C7-C8-C9 118° | 1.13 |
| 4 | C1-C2-C3-C4 110°; C2-C3-C4-C5 173°; C2-C3-O6-C7 -81°; C3-O6-C7-C8 171°; O6-C7-C8-C9 0° | 1.40 |
| 5 | C1-C2-C3-C4 -112°; C2-C3-C4-C5 176°; C2-C3-O6-C7 -93°; C3-O6-C7-C8 66°; O6-C7-C8-C9 -128° | 4.82 |

C=C[C@H](CCO)OC/C=C/C#CC:

| conformer | shape | relative energy (kJ/mol) |
| --- | --- | --- |
| 1 | C1-C2-C3-C4 -118°; C2-C3-C4-C5 -178°; C3-C4-C5-O6 75°; C4-C5-O6-H22 -47°; C2-C3-O7-C8 -69°; hydrogen bond O6-H···O7 1.98 Å | 0.00 |
| 2 | C1-C2-C3-C4 -118°; C2-C3-C4-C5 -178°; C3-C4-C5-O6 75°; C4-C5-O6-H22 -47°; C2-C3-O7-C8 -69°; hydrogen bond O6-H···O7 1.98 Å | 3.91 |
| 3 | C1-C2-C3-C4 -113°; C2-C3-C4-C5 -59°; C3-C4-C5-O6 -67°; C4-C5-O6-H22 42°; C2-C3-O7-C8 -65°; hydrogen bond O6-H···O7 1.97 Å | 7.15 |
| 4 | C1-C2-C3-C4 -117°; C2-C3-C4-C5 177°; C3-C4-C5-O6 -63°; C4-C5-O6-H22 175°; C2-C3-O7-C8 -73° | 7.85 |
| 5 | C1-C2-C3-C4 -119°; C2-C3-C4-C5 -180°; C3-C4-C5-O6 -60°; C4-C5-O6-H22 -67°; C2-C3-O7-C8 -67° | 8.93 |

C=C[C@H](CCO)OC/C=C\CC(=O)O:

| conformer | shape | relative energy (kJ/mol) |
| --- | --- | --- |
| 1 | C1-C2-C3-C4 106°; C2-C3-C4-C5 -68°; C3-C4-C5-O6 -73°; C4-C5-O6-H23 46°; C2-C3-O7-C8 -74°; hydrogen bond O6-H···O7 1.97 Å | 0.00 |
| 2 | C1-C2-C3-C4 123°; C2-C3-C4-C5 -66°; C3-C4-C5-O6 -69°; C4-C5-O6-H23 63°; C2-C3-O7-C8 -163°; hydrogen bond O6-H···O7 2.10 Å | 2.25 |
| 3 | C1-C2-C3-C4 -120°; C2-C3-C4-C5 -178°; C3-C4-C5-O6 75°; C4-C5-O6-H23 -46°; C2-C3-O7-C8 -71°; hydrogen bond O6-H···O7 1.98 Å | 2.30 |
| 4 | C1-C2-C3-C4 -118°; C2-C3-C4-C5 64°; C3-C4-C5-O6 59°; C4-C5-O6-H23 178°; C2-C3-O7-C8 -73°; hydrogen bond O14-H···O7 1.77 Å | 2.87 |

C=C[C@H](CCO)OC/C=C/Cc1ccccc1:

| conformer | shape | relative energy (kJ/mol) |
| --- | --- | --- |
| 1 | C1-C2-C3-C4 -119°; C2-C3-C4-C5 -177°; C3-C4-C5-O6 76°; C4-C5-O6-H26 -49°; C2-C3-O7-C8 -70°; hydrogen bond O6-H···O7 1.99 Å | 0.00 |
| 2 | C1-C2-C3-C4 -108°; C2-C3-C4-C5 176°; C3-C4-C5-O6 -63°; C4-C5-O6-H26 174°; C2-C3-O7-C8 -71° | 8.74 |
| 3 | C1-C2-C3-C4 -125°; C2-C3-C4-C5 -90°; C3-C4-C5-O6 49°; C4-C5-O6-H26 -73°; C2-C3-O7-C8 -78°; hydrogen bond O6-H···O7 2.21 Å | 11.08 |
| 4 | C1-C2-C3-C4 112°; C2-C3-C4-C5 -66°; C3-C4-C5-O6 179°; C4-C5-O6-H26 176°; C2-C3-O7-C8 -80° | 15.13 |

C=C[C@H](CCO)OC/C=C\Cc1ccccc1:

| conformer | shape | relative energy (kJ/mol) |
| --- | --- | --- |
| 1 | C1-C2-C3-C4 -116°; C2-C3-C4-C5 -177°; C3-C4-C5-O6 77°; C4-C5-O6-H26 -48°; C2-C3-O7-C8 -70°; hydrogen bond O6-H···O7 1.99 Å | 0.00 |
| 2 | C1-C2-C3-C4 -120°; C2-C3-C4-C5 177°; C3-C4-C5-O6 -63°; C4-C5-O6-H26 175°; C2-C3-O7-C8 -74° | 6.37 |
| 3 | C1-C2-C3-C4 -118°; C2-C3-C4-C5 63°; C3-C4-C5-O6 63°; C4-C5-O6-H26 -176°; C2-C3-O7-C8 -66° | 9.45 |
| 4 | C1-C2-C3-C4 -119°; C2-C3-C4-C5 -72°; C3-C4-C5-O6 71°; C4-C5-O6-H26 -177°; C2-C3-O7-C8 -67° | 13.69 |
| 5 | C1-C2-C3-C4 -113°; C2-C3-C4-C5 -62°; C3-C4-C5-O6 -178°; C4-C5-O6-H26 177°; C2-C3-O7-C8 -67° | 14.30 |